**Calculated heats of reaction (gas phase, 298.15 K, ±0.6 kcal/mol)**

{"reaction": "CC(=O)CN=CCBr + [H][H] = CC(=O)CNCCBr", "heat_of_reaction_kcal_per_mol": -22.8, "delta_g_kcal_per_mol": -14.0}
{"reaction": "CC(=O)CN=CCBr + [H][H] = CC(O)CN=CCBr", "heat_of_reaction_kcal_per_mol": -17.1, "delta_g_kcal_per_mol": -7.9}
{"reaction": "CC(=O)CN=CCBr + O = CC(O)(O)CN=CCBr", "heat_of_reaction_kcal_per_mol": -8.7, "delta_g_kcal_per_mol": 3.3}
{"reaction": "CC(=O)CN=CCBr + C = C=NCC(C)=O + CCBr", "heat_of_reaction_kcal_per_mol": 6.4, "delta_g_kcal_per_mol": 4.1}
{"reaction": "CC(=O)CN=CCBr + ClCl = CC(=O)CN=CC(Cl)Br + Cl", "heat_of_reaction_kcal_per_mol": -25.3, "delta_g_kcal_per_mol": -24.7}
{"reaction": "CC(=O)CN=CCBr + CO = COC(C)(O)CN=CCBr", "heat_of_reaction_kcal_per_mol": -12.0, "delta_g_kcal_per_mol": 1.5}
{"reaction": "CC(=O)CN=CCBr + CN = CN=C(C)CN=CCBr + O", "heat_of_reaction_kcal_per_mol": -1.0, "delta_g_kcal_per_mol": -0.2}
{"reaction": "CC(=O)CN=CCBr + C#N = CC(O)(C#N)CN=CCBr", "heat_of_reaction_kcal_per_mol": -14.2, "delta_g_kcal_per_mol": -2.6}
{"reaction": "CC(=O)CN=CCC#N + ClCl = CC(=O)CN=CC(Cl)C#N + Cl", "heat_of_reaction_kcal_per_mol": -21.7, "delta_g_kcal_per_mol": -21.2}
{"reaction": "CC(=O)CN=CCC#N + O = CC(O)(O)CN=CCC#N", "heat_of_reaction_kcal_per_mol": -9.0, "delta_g_kcal_per_mol": 3.2}
{"reaction": "CC(=O)CN=CCC#N + CO = COC(C)(O)CN=CCC#N", "heat_of_reaction_kcal_per_mol": -12.4, "delta_g_kcal_per_mol": 1.4}
{"reaction": "CC(=O)CN=CCC#N + [H][H] = CC(O)CN=CCC#N", "heat_of_reaction_kcal_per_mol": -17.2, "delta_g_kcal_per_mol": -7.9}
{"reaction": "CC(=O)CN=CCC#N + C = CC(C)=O + CN=CCC#N", "heat_of_reaction_kcal_per_mol": 1.7, "delta_g_kcal_per_mol": -0.7}
{"reaction": "CC(=O)CN=CCC#N + C = CC + N#CCC=NCC=O", "heat_of_reaction_kcal_per_mol": 10.5, "delta_g_kcal_per_mol": 9.5}
{"reaction": "CC(=O)CN=CCC#N + NO = CC(CN=CCC#N)=NO + O", "heat_of_reaction_kcal_per_mol": -11.7, "delta_g_kcal_per_mol": -10.4}
{"reaction": "CC(=O)CN=CCC#N + C#N = CC(O)(C#N)CN=CCC#N", "heat_of_reaction_kcal_per_mol": -14.2, "delta_g_kcal_per_mol": -2.4}
{"reaction": "CC(=O)CN=CCC=O + ClCl = CC(=O)CN=CC(Cl)C=O + Cl", "heat_of_reaction_kcal_per_mol": -26.2, "delta_g_kcal_per_mol": -25.5}
{"reaction": "CC(=O)CN=CCC=O + C = C=O + CCC=NCC(C)=O", "heat_of_reaction_kcal_per_mol": 8.8, "delta_g_kcal_per_mol": 7.7}
{"reaction": "CC(=O)CN=CCC=O + [H][H] = CC(O)CN=CCC=O", "heat_of_reaction_kcal_per_mol": -16.5, "delta_g_kcal_per_mol": -7.1}
{"reaction": "CC(=O)CN=CCC=O + ClCl = CC(=O)C(Cl)N=CCC=O + Cl", "heat_of_reaction_kcal_per_mol": -28.1, "delta_g_kcal_per_mol": -27.5}
{"reaction": "CC(=O)CN=CCC=O + [H][H] = CC(=O)CNCCC=O", "heat_of_reaction_kcal_per_mol": -22.6, "delta_g_kcal_per_mol": -12.8}
{"reaction": "CC(=O)CN=CCC=O + OO = CC(=O)CN=CCC(=O)O + O", "heat_of_reaction_kcal_per_mol": -88.9, "delta_g_kcal_per_mol": -86.8}
{"reaction": "CC(=O)CN=CCC=O + CO = COC(C)(O)CN=CCC=O", "heat_of_reaction_kcal_per_mol": -11.6, "delta_g_kcal_per_mol": 2.2}
{"reaction": "CC(=O)CN=CCC=O + NO = CC(CN=CCC=O)=NO + O", "heat_of_reaction_kcal_per_mol": -11.4, "delta_g_kcal_per_mol": -10.0}
{"reaction": "CC(=O)CN=CCCO + NO = CC(CN=CCCO)=NO + O", "heat_of_reaction_kcal_per_mol": -11.4, "delta_g_kcal_per_mol": -10.1}
{"reaction": "CC(=O)CN=CCCO + ClCl = CC(=O)C(Cl)N=CCCO + Cl", "heat_of_reaction_kcal_per_mol": -29.2, "delta_g_kcal_per_mol": -28.5}
{"reaction": "CC(=O)CN=CCCO + C = CC + O=CCN=CCCO", "heat_of_reaction_kcal_per_mol": 10.6, "delta_g_kcal_per_mol": 9.4}
{"reaction": "CC(=O)CN=CCCO + CN = CN=C(C)CN=CCCO + O", "heat_of_reaction_kcal_per_mol": -1.0, "delta_g_kcal_per_mol": -0.1}
{"reaction": "CC(=O)CN=CCCO = C=CC=NCC(C)=O + O", "heat_of_reaction_kcal_per_mol": 8.2, "delta_g_kcal_per_mol": -3.5}
{"reaction": "CC(=O)CN=CCCO + ClCl = O=C(CCl)CN=CCCO + Cl", "heat_of_reaction_kcal_per_mol": -24.2, "delta_g_kcal_per_mol": -23.5}
{"reaction": "CC(=O)CN=CCCO + [H][H] = CC(O)CN=CCCO", "heat_of_reaction_kcal_per_mol": -14.8, "delta_g_kcal_per_mol": -5.8}
{"reaction": "CC(=O)CN=CCCO = CC(=O)CN=CCC=O + [H][H]", "heat_of_reaction_kcal_per_mol": 20.8, "delta_g_kcal_per_mol": 11.1}